Distorted molecules, calculated positions (Å), displacements from the relaxed shape (Å), forces (eV/Å, ±0.009) and work on the way back, half of force times distance (eV). Atoms in the order of the SMILES, hydrogens last

CC(=O)O/C=C\N=[N+]=[N-]:

atom x y z dx dy dz Fx Fy Fz work
C1 -0.50 1.72 -1.67 -0.08 0.01 -0.08 3.34 -1.38 5.99 0.38
C2 -0.54 0.15 -1.40 -0.01 -0.09 -0.04 5.89 14.76 9.13 0.88
O3 -0.93 -0.58 -2.07 0.04 0.00 0.05 -6.40 -12.56 -10.99 0.40
O4 -0.01 -0.09 -0.16 0.04 -0.01 -0.04 0.09 1.76 -0.10 0.00
C5 -0.08 -1.36 0.23 0.00 0.04 -0.02 -1.10 -0.59 -3.47 -0.02
C6 0.33 -1.73 1.36 -0.02 0.04 -0.09 2.16 -5.03 7.42 0.46
N7 0.91 -0.99 2.51 0.04 -0.01 0.02 -1.29 -4.26 -1.80 0.02
N8 0.94 0.17 2.31 -0.05 -0.07 -0.01 2.24 11.55 1.12 0.47
N9 1.15 1.37 2.40 -0.02 0.01 0.06 -1.44 -6.51 -0.79 0.04
H10 -1.02 2.22 -0.80 -0.06 -0.02 0.01 0.36 -0.47 -1.21 0.01
H11 -0.79 2.00 -2.57 0.04 0.05 0.00 -1.91 0.86 -3.95 0.02
H12 0.59 2.09 -1.58 -0.03 0.08 -0.05 -1.61 -0.82 0.07 0.01
H13 -0.44 -2.07 -0.51 0.02 0.03 -0.03 -0.04 0.12 0.26 0.00
H14 0.33 -2.85 1.76 0.02 -0.03 0.04 -0.28 2.57 -1.67 0.07

Sum of the work: 2.74 eV. Energy above the relaxed shape: 2.67 eV

C=C(CO/C=C/CCl)OC(C)=O:

atom x y z dx dy dz Fx Fy Fz work
C1 0.27 -0.05 -2.55 -0.10 0.01 -0.08 -0.02 6.10 9.57 0.35
C2 -0.16 0.39 -1.15 -0.03 -0.03 0.19 1.88 -2.65 -9.31 0.87
C3 -1.48 -0.06 -0.75 -0.05 -0.05 -0.04 2.91 0.57 4.06 0.17
O4 -1.39 -0.09 0.73 -0.03 -0.04 0.02 -1.63 0.71 -2.20 0.01
C5 -0.67 -1.10 1.16 -0.02 -0.03 -0.10 -1.95 2.96 4.64 0.26
C6 -0.06 -2.00 0.52 -0.08 0.05 -0.13 4.65 -5.64 -0.91 0.27
C7 0.72 -3.16 1.43 0.00 -0.08 -0.01 -8.08 3.72 1.94 0.16
Cl8 0.01 -4.72 1.25 0.08 -0.02 0.00 -0.67 -1.07 -0.21 0.02
O9 0.53 1.40 -0.58 -0.08 0.04 0.04 5.19 -10.24 -2.06 0.45
C10 0.02 2.41 -0.31 0.03 -0.13 0.00 -6.03 12.60 4.50 0.91
C11 0.81 3.24 0.71 -0.03 -0.09 0.07 -0.59 4.15 -4.95 0.35
O12 -1.05 2.88 -0.70 0.02 0.02 0.05 0.28 -1.26 -0.56 0.02
H13 -0.08 -0.83 -2.96 0.07 0.03 0.02 -2.88 -5.34 -2.72 0.21
H14 1.23 0.24 -2.77 -0.05 -0.09 0.12 2.24 1.07 -1.09 0.17
H15 -1.67 -0.97 -1.19 0.04 0.02 -0.08 -0.79 -1.81 -0.62 0.01
H16 -2.09 0.71 -0.94 0.12 0.00 -0.01 -3.01 2.42 -0.76 0.18
H17 -0.69 -0.96 2.27 0.00 0.04 -0.07 0.27 -0.92 -0.87 -0.01
H18 0.18 -1.98 -0.56 0.11 0.14 -0.13 -0.53 -0.36 1.03 0.12
H19 0.73 -2.92 2.54 0.03 -0.06 0.04 -0.46 0.10 -1.30 0.04
H20 1.62 -3.25 1.19 -0.12 -0.02 0.07 7.76 -0.58 -2.53 0.55
H21 0.85 2.83 1.61 0.01 0.00 0.00 0.11 -1.69 3.71 0.00
H22 1.79 3.26 0.23 -0.07 -0.11 -0.05 0.47 0.25 0.54 0.04
H23 0.40 4.39 0.72 -0.02 0.06 -0.01 0.87 -3.10 0.10 0.10

Sum of the work: 5.24 eV. Energy above the relaxed shape: 5.03 eV

CP(C)[C@H]1COC(=O)[C@@H]1c1ccncc1:

atom x y z dx dy dz Fx Fy Fz work
C1 1.47 -1.80 0.06 -0.04 0.00 0.00 1.35 -1.08 0.98 0.03
P2 -0.30 -2.09 0.36 -0.03 0.01 -0.02 1.01 -0.93 1.96 0.04
C3 -0.61 -3.22 -0.96 0.00 0.06 0.03 -0.51 -2.46 -2.82 0.12
C4 -0.95 -0.62 -0.34 0.05 -0.04 0.03 -0.95 1.76 -1.34 0.08
C5 -2.46 -0.73 -0.71 0.03 -0.02 -0.05 0.84 1.20 2.52 0.06
O6 -2.91 0.65 -0.64 0.10 0.02 0.02 -1.49 -2.64 -1.43 0.12
C7 -2.11 1.40 0.04 0.06 -0.06 0.03 -0.85 4.35 -0.89 0.17
O8 -2.41 2.59 0.12 -0.02 -0.03 -0.02 1.25 -1.76 0.70 -0.01
C9 -0.92 0.67 0.52 0.07 0.02 -0.02 -2.72 -1.44 2.30 0.13
C10 0.25 1.51 0.69 -0.04 0.08 0.09 1.07 -0.72 -2.95 0.18
C11 0.76 2.11 -0.50 -0.03 0.03 0.02 0.72 -0.38 0.28 0.01
C12 2.03 2.74 -0.42 0.02 -0.01 0.00 -1.60 -0.18 -1.25 0.02
N13 2.78 2.83 0.67 0.04 0.02 -0.03 -1.72 -1.13 1.80 0.07
C14 2.20 2.20 1.75 -0.04 0.01 -0.02 1.51 -0.07 0.16 0.03
C15 1.02 1.41 1.82 -0.01 -0.09 0.05 2.86 4.32 -4.01 0.31
H16 1.86 -1.00 0.66 -0.01 -0.01 -0.03 -0.05 0.28 0.28 0.01
H17 2.11 -2.69 0.30 0.05 0.01 -0.01 -0.85 0.59 0.03 0.02
H18 1.71 -1.58 -0.95 0.01 -0.03 0.03 -0.08 0.37 -1.23 0.02
H19 -0.12 -4.22 -0.85 -0.04 -0.01 -0.06 -0.04 0.93 0.45 0.02
H20 -0.28 -2.93 -2.03 0.01 -0.04 -0.08 -0.55 0.12 1.45 0.06
H21 -1.68 -3.53 -1.00 0.00 -0.02 0.03 0.58 0.57 -0.07 0.01
H22 -0.43 -0.38 -1.25 0.04 -0.05 0.06 0.27 0.03 -0.39 0.01
H23 -2.72 -1.20 -1.60 -0.01 -0.05 0.02 0.01 -0.16 -1.87 0.01
H24 -2.99 -1.30 0.04 0.01 -0.02 -0.09 -0.13 0.03 0.53 0.02
H25 -1.34 0.42 1.55 -0.07 0.08 0.00 0.75 -0.25 -0.70 0.04
H26 0.25 1.92 -1.52 0.00 -0.17 -0.07 0.68 0.71 1.83 0.12
H27 2.41 3.25 -1.29 0.00 -0.01 -0.01 0.17 -0.03 -0.33 0.00
H28 2.82 2.28 2.63 -0.01 0.03 -0.04 -0.09 -0.08 0.20 0.00
H29 0.75 1.08 2.71 0.06 0.06 0.03 -1.43 -1.94 3.80 0.04

Sum of the work: 1.75 eV. Energy above the relaxed shape: 1.72 eV

CCCCOS(C)(=O)=O:

atom x y z dx dy dz Fx Fy Fz work
C1 3.14 0.75 -0.79 0.03 0.07 0.06 -1.74 -2.64 0.06 0.12
C2 1.62 -0.08 -0.77 -0.14 -0.07 -0.12 6.11 2.11 5.97 0.86
C3 0.65 0.90 -1.07 0.04 0.06 0.08 -3.73 -7.09 -9.00 0.65
C4 -0.74 0.18 -0.93 0.00 0.01 0.08 0.72 -0.90 -1.36 0.06
O5 -1.04 -0.10 0.52 -0.06 -0.08 0.11 7.99 4.59 -2.44 0.56
S6 -2.18 -0.86 0.79 0.14 -0.08 0.03 -14.75 13.09 1.33 1.54
C7 -2.31 -0.73 2.42 -0.16 0.01 -0.09 5.67 2.68 5.16 0.67
O8 -3.48 0.07 0.35 -0.05 0.05 -0.02 5.07 -3.43 1.33 0.23
O9 -2.21 -2.04 0.27 0.02 0.08 -0.03 0.60 -12.85 -4.59 0.44
H10 3.86 0.01 -0.41 -0.07 -0.06 0.07 -0.11 0.86 -0.14 0.03
H11 3.20 1.73 -0.32 0.06 0.10 0.01 -0.45 -0.31 0.66 0.03
H12 3.31 0.95 -1.82 0.02 0.08 0.09 0.48 -0.03 -1.25 0.05
H13 1.78 -1.06 -1.20 0.02 -0.09 -0.03 -0.66 0.09 -0.68 0.00
H14 1.55 -0.19 0.41 -0.07 0.04 0.00 0.04 -0.58 -2.20 0.01
H15 0.58 1.73 -0.64 0.00 -0.07 -0.02 0.36 7.01 4.13 0.29
H16 0.78 1.16 -2.34 0.04 0.10 -0.13 -0.81 -0.48 3.40 0.26
H17 -1.56 0.73 -1.35 -0.02 -0.05 0.06 -0.70 0.63 0.34 0.00
H18 -0.75 -0.81 -1.48 0.00 0.00 0.01 0.27 1.04 0.94 0.00
H19 -1.41 -1.29 2.76 -0.16 -0.01 -0.02 -0.19 -0.15 0.14 -0.01
H20 -3.06 -1.22 2.91 -0.03 0.03 0.01 -2.50 -0.87 0.56 -0.03
H21 -1.97 0.35 3.00 0.15 0.06 0.16 -1.67 -2.76 -2.36 0.40

Sum of the work: 6.13 eV. Energy above the relaxed shape: 6.39 eV

O/C=C(\c1ccc(F)cc1)C1CC1:

atom x y z dx dy dz Fx Fy Fz work
O1 0.19 0.23 -2.88 0.00 -0.02 0.03 0.89 0.00 -2.54 0.04
C2 1.00 -0.29 -1.98 0.02 -0.03 -0.06 -5.34 1.20 6.58 0.27
C3 0.64 -0.34 -0.57 -0.02 0.02 0.05 3.24 -0.15 -8.28 0.24
C4 -0.59 0.02 -0.14 0.09 0.01 -0.02 -7.49 2.77 3.23 0.36
C5 -0.89 0.89 1.01 -0.06 0.07 0.00 6.28 -1.73 -1.99 0.25
C6 -2.06 1.22 1.52 0.02 0.04 0.03 -3.91 0.41 0.60 0.02
C7 -3.19 0.79 0.85 0.01 0.08 0.02 -1.60 -2.76 -3.07 0.15
F8 -4.46 1.08 1.31 -0.04 0.03 0.02 1.64 -0.18 -0.40 0.04
C9 -3.09 -0.14 -0.38 0.02 -0.04 -0.10 -0.88 3.40 4.45 0.30
C10 -1.80 -0.45 -0.73 0.05 0.00 0.02 0.42 -0.20 -0.79 0.00
C11 1.57 -0.84 0.29 -0.07 0.02 -0.08 4.87 -2.05 4.49 0.37
C12 3.14 -0.82 0.12 0.02 0.01 0.00 -1.77 -0.31 0.66 0.02
C13 2.46 0.09 1.14 -0.06 -0.02 0.01 0.63 1.03 -1.76 0.04
H14 -0.62 0.58 -2.54 -0.01 -0.01 -0.02 -0.91 0.26 0.93 0.01
H15 1.91 -0.54 -2.28 -0.02 0.04 0.02 3.73 -1.17 -1.55 0.08
H16 0.04 1.25 1.50 -0.02 0.07 -0.02 -0.83 -0.19 -0.14 0.00
H17 -2.21 1.76 2.43 -0.01 -0.04 0.07 0.28 0.32 0.11 0.00
H18 -4.04 -0.50 -0.81 -0.03 -0.04 -0.05 0.87 0.12 0.08 0.02
H19 -1.77 -1.11 -1.55 -0.01 0.00 0.05 0.52 -0.73 -0.72 0.02
H20 1.34 -1.76 0.88 0.05 -0.07 -0.08 -0.26 0.76 -0.39 0.02
H21 3.67 -1.72 0.48 -0.03 -0.06 -0.01 -0.36 0.66 -0.38 0.01
H22 3.47 -0.35 -0.78 -0.01 0.05 0.02 0.47 0.12 -0.13 0.00
H23 2.54 1.17 0.81 0.08 0.02 -0.03 -0.47 -1.42 0.65 0.04
H24 2.62 -0.08 2.19 -0.08 0.00 0.01 -0.03 -0.15 0.35 0.00

Sum of the work: 2.28 eV. Energy above the relaxed shape: 2.40 eV